Bond dissociation enthalpy by substituent (calculated, gas phase, 298.15 K, ±2 kJ/mol):

{"substituent": "chloro", "molecule": "NC(=O)c1cnc(Cl)cn1", "product": "NC(=O)c1[c]nc(Cl)cn1 + [H]", "bond_dissociation_enthalpy_kj_per_mol": 463.6}
{"substituent": "mercapto", "molecule": "NC(=O)c1cnc(S)cn1", "product": "NC(=O)c1[c]nc(S)cn1 + [H]", "bond_dissociation_enthalpy_kj_per_mol": 461.8}
{"substituent": "trifluoromethyl", "molecule": "NC(=O)c1cnc(C(F)(F)F)cn1", "product": "NC(=O)c1[c]nc(C(F)(F)F)cn1 + [H]", "bond_dissociation_enthalpy_kj_per_mol": 460.5}
{"substituent": "carboxy", "molecule": "NC(=O)c1cnc(C(=O)O)cn1", "product": "NC(=O)c1[c]nc(C(=O)O)cn1 + [H]", "bond_dissociation_enthalpy_kj_per_mol": 467.2}
{"substituent": "methylthio", "molecule": "CSc1cnc(C(N)=O)cn1", "product": "CSc1cnc(C(N)=O)[c]n1 + [H]", "bond_dissociation_enthalpy_kj_per_mol": 460.9}

{"substituent": "ethyl", "molecule": "CCCOC(=O)C(N)[N+](=O)[O-]", "product": "CCCOC(=O)[CH][N+](=O)[O-] + [NH2]", "bond_dissociation_enthalpy_kj_per_mol": 381.9}
{"substituent": "vinyl", "molecule": "C=CCOC(=O)C(N)[N+](=O)[O-]", "product": "C=CCOC(=O)[CH][N+](=O)[O-] + [NH2]", "bond_dissociation_enthalpy_kj_per_mol": 378.7}
{"substituent": "hydroxy", "molecule": "NC(C(=O)OCO)[N+](=O)[O-]", "product": "[NH2] + O=C([CH][N+](=O)[O-])OCO", "bond_dissociation_enthalpy_kj_per_mol": 374.9}
{"substituent": "acetamido", "molecule": "CC(=O)NCOC(=O)C(N)[N+](=O)[O-]", "product": "CC(=O)NCOC(=O)[CH][N+](=O)[O-] + [NH2]", "bond_dissociation_enthalpy_kj_per_mol": 379.0}
{"substituent": "methylsulfonyl", "molecule": "CS(=O)(=O)COC(=O)C(N)[N+](=O)[O-]", "product": "CS(=O)(=O)COC(=O)[CH][N+](=O)[O-] + [NH2]", "bond_dissociation_enthalpy_kj_per_mol": 371.8}

{"substituent": "trimethylsilyl", "molecule": "C[Si](C)(C)CSSCOc1ccccc1", "product": "C[Si](C)(C)[CH]SSCOc1ccccc1 + [H]", "bond_dissociation_enthalpy_kj_per_mol": 383.3}
{"substituent": "hydroxymethyl", "molecule": "OCCSSCOc1ccccc1", "product": "OC[CH]SSCOc1ccccc1 + [H]", "bond_dissociation_enthalpy_kj_per_mol": 398.4}
{"substituent": "2-thienyl", "molecule": "c1ccc(OCSSCc2cccs2)cc1", "product": "[CH](SSCOc1ccccc1)c1cccs1 + [H]", "bond_dissociation_enthalpy_kj_per_mol": 354.1}
{"substituent": "allyl", "molecule": "C=CCCSSCOc1ccccc1", "product": "C=CC[CH]SSCOc1ccccc1 + [H]", "bond_dissociation_enthalpy_kj_per_mol": 400.4}
{"substituent": "H", "molecule": "CSSCOc1ccccc1", "product": "[CH2]SSCOc1ccccc1 + [H]", "bond_dissociation_enthalpy_kj_per_mol": 402.2}